Geometry and vibrations of N[C@@H](C=O)/C=C\C(F)F, C5H7F2NO (calculated, gas phase, Å, at the energy minimum)

16
C5H7F2NO
N 1.17 -1.42 1.30
C 0.41 -0.76 0.26
C -0.46 -1.78 -0.46
O -0.36 -2.97 -0.28
C -0.48 0.31 0.85
C -0.79 1.48 0.29
C -0.26 1.95 -1.02
F 1.09 2.15 -0.97
F -0.47 1.03 -2.01
H 1.27 -2.40 1.08
H 2.09 -1.01 1.39
H 1.03 -0.32 -0.53
H -1.19 -1.35 -1.16
H -0.89 0.05 1.81
H -1.45 2.16 0.81
H -0.71 2.89 -1.35

Harmonic vibrations (cm^-1): 45, 61, 108, 131, 190, 226, 307, 346, 384, 451, 526, 580, 674, 743, 791, 839, 869, 940, 988, 1010, 1056, 1075, 1151, 1163, 1224, 1246, 1311, 1374, 1384, 1407, 1420, 1447, 1639, 1701, 1780, 2989, 3021, 3117, 3175, 3202, 3510, 3617
Zero-point energy: 76.1 kcal/mol
Entropy at 298.15 K (vibrations below 60 cm^-1 counted as 60): 403.9 J/(mol K)
Rotational constants (GHz): 2.738, 0.987, 0.884